# Calculated proton affinities of CCNC(=O)C(CO)C[N+](=O)[O-] (isolated molecules, 298.15 K, machine-learned potential, ±2 kJ/mol)

| ion formed | atom | proton affinity (kJ/mol) |
| --- | --- | --- |
| CCNC(=[OH+])C(CO)C[N+](=O)[O-] | O | 904 |